## Conformers, computed (gas phase, atoms numbered as in the SMILES, hydrogens last, from a machine-learned potential, ±0.4 kJ/mol)

### C=C(C)[SiH2]CNC(C)=O

conformer: shape | energy above the lowest (kJ/mol)
- 1: C1-C2-Si4-C5 118°; C2-Si4-C5-N6 -58°; Si4-C5-N6-C7 99°; C5-N6-C7-C8 -176° | 0.0
- 2: C1-C2-Si4-C5 -8°; C2-Si4-C5-N6 -67°; Si4-C5-N6-C7 118°; C5-N6-C7-C8 180° | 2.5
- 3: C1-C2-Si4-C5 111°; C2-Si4-C5-N6 -50°; Si4-C5-N6-C7 -159°; C5-N6-C7-C8 -180° | 3.7
- 4: C1-C2-Si4-C5 -114°; C2-Si4-C5-N6 -175°; Si4-C5-N6-C7 96°; C5-N6-C7-C8 -177° | 7.4
- 5: C1-C2-Si4-C5 118°; C2-Si4-C5-N6 -176°; Si4-C5-N6-C7 -123°; C5-N6-C7-C8 179° | 7.4

### C[Si](C)(C)CCC=O

- 1: C1-Si2-C5-C6 -60°; Si2-C5-C6-C7 180°; C5-C6-C7-O8 0° | 0.0
- 2: C1-Si2-C5-C6 63°; Si2-C5-C6-C7 81°; C5-C6-C7-O8 6° | 1.6
- 3: C1-Si2-C5-C6 -173°; Si2-C5-C6-C7 -71°; C5-C6-C7-O8 125° | 4.2
- 4: C1-Si2-C5-C6 -59°; Si2-C5-C6-C7 82°; C5-C6-C7-O8 126° | 10.2